# Tautomeric equilibria (computed, isolated molecules, 298.15 K, ±2 kJ/mol)

{"tautomer_a": "CN(C)N1CCOC(C=O)C1", "tautomer_b": "CN(C)N1CCOC(=CO)C1", "delta_h_a_to_b_kj_per_mol": 25, "delta_g_a_to_b_kj_per_mol": 26, "b_at_equilibrium": "<1"}
{"tautomer_a": "C=C(C)C(N)COC(C)=O", "tautomer_b": "C=C(O)OCC(N)C(=C)C", "delta_h_a_to_b_kj_per_mol": 110, "delta_g_a_to_b_kj_per_mol": 113, "b_at_equilibrium": "<1"}
{"tautomer_a": "CS(=O)(=O)c1cc2cccc(C(=O)O)c2[nH]1", "tautomer_b": "CS(=O)(=O)C1=CC2=CC=CC(C(=O)O)C2=N1", "delta_h_a_to_b_kj_per_mol": 170, "delta_g_a_to_b_kj_per_mol": 169, "b_at_equilibrium": "<1"}
{"tautomer_a": "CS(=O)(=O)CC(=O)c1cccc(Br)c1", "tautomer_b": "CS(=O)(=O)C=C(O)c1cccc(Br)c1", "delta_h_a_to_b_kj_per_mol": 15, "delta_g_a_to_b_kj_per_mol": 16, "b_at_equilibrium": "<1"}
{"tautomer_a": "OC(c1ccccc1)c1ncccc1S", "tautomer_b": "OC(C1=NC=CCC1=S)c1ccccc1", "delta_h_a_to_b_kj_per_mol": 117, "delta_g_a_to_b_kj_per_mol": 116, "b_at_equilibrium": "<1"}
{"tautomer_a": "COC(=O)C1CC(C2CC2)C(=O)O1", "tautomer_b": "COC(O)=C1CC(C2CC2)=C(O)O1", "delta_h_a_to_b_kj_per_mol": 203, "delta_g_a_to_b_kj_per_mol": 201, "b_at_equilibrium": "<1"}
{"tautomer_a": "COC(=O)C1CC(C2CC2)C(=O)O1", "tautomer_b": "COC(=O)C1CC(C2CC2)=C(O)O1", "delta_h_a_to_b_kj_per_mol": 97, "delta_g_a_to_b_kj_per_mol": 95, "b_at_equilibrium": "<1"}
{"tautomer_a": "COC(=O)C1CC(C2CC2)C(=O)O1", "tautomer_b": "COC(O)=C1CC(C2CC2)C(=O)O1", "delta_h_a_to_b_kj_per_mol": 108, "delta_g_a_to_b_kj_per_mol": 106, "b_at_equilibrium": "<1"}
{"tautomer_a": "Oc1ccc(C2CC2)[nH]1", "tautomer_b": "O=C1CC=C(C2CC2)N1", "delta_h_a_to_b_kj_per_mol": -41, "delta_g_a_to_b_kj_per_mol": -40, "b_at_equilibrium": ">99"}
{"tautomer_a": "Oc1ccc(C2CC2)[nH]1", "tautomer_b": "OC1=NC(C2CC2)=CC1", "delta_h_a_to_b_kj_per_mol": 9, "delta_g_a_to_b_kj_per_mol": 11, "b_at_equilibrium": 1}
{"tautomer_a": "O=C1CC(F)CCN1Cc1ccccc1", "tautomer_b": "OC1=CC(F)CCN1Cc1ccccc1", "delta_h_a_to_b_kj_per_mol": 91, "delta_g_a_to_b_kj_per_mol": 92, "b_at_equilibrium": "<1"}
{"tautomer_a": "CC(C)(C)COC(=O)C(N)CN", "tautomer_b": "CC(C)(C)COC(O)=C(N)CN", "delta_h_a_to_b_kj_per_mol": 95, "delta_g_a_to_b_kj_per_mol": 97, "b_at_equilibrium": "<1"}
{"tautomer_a": "CC(C)(C)COC(=O)C(N)CN", "tautomer_b": "CC(C)(C)COC(O)C(=N)CN", "delta_h_a_to_b_kj_per_mol": 79, "delta_g_a_to_b_kj_per_mol": 80, "b_at_equilibrium": "<1"}
{"tautomer_a": "CC(C)(C)COC(=O)C(N)CN", "tautomer_b": "CC(C)(C)COC(O)C(N)=CN", "delta_h_a_to_b_kj_per_mol": 82, "delta_g_a_to_b_kj_per_mol": 81, "b_at_equilibrium": "<1"}
{"tautomer_a": "CC(C)(C)COC(=O)C(N)CN", "tautomer_b": "CC(C)(C)COC(O)C(N)C=N", "delta_h_a_to_b_kj_per_mol": 77, "delta_g_a_to_b_kj_per_mol": 79, "b_at_equilibrium": "<1"}
{"tautomer_a": "O=C(O)CC(O)CC(=O)O", "tautomer_b": "OC(O)=CC(O)C=C(O)O", "delta_h_a_to_b_kj_per_mol": 199, "delta_g_a_to_b_kj_per_mol": 200, "b_at_equilibrium": "<1"}
{"tautomer_a": "O=C(O)CC(O)CC(=O)O", "tautomer_b": "O=C(O)CC(O)C=C(O)O", "delta_h_a_to_b_kj_per_mol": 99, "delta_g_a_to_b_kj_per_mol": 101, "b_at_equilibrium": "<1"}
{"tautomer_a": "CC(=O)Nc1nc(N)co1", "tautomer_b": "C=C(O)N=c1[nH]c(N)co1", "delta_h_a_to_b_kj_per_mol": 128, "delta_g_a_to_b_kj_per_mol": 129, "b_at_equilibrium": "<1"}
{"tautomer_a": "CC(=O)Nc1nc(N)co1", "tautomer_b": "CC(=O)N=c1[nH]c(N)co1", "delta_h_a_to_b_kj_per_mol": 22, "delta_g_a_to_b_kj_per_mol": 23, "b_at_equilibrium": "<1"}
{"tautomer_a": "CC(=O)Nc1nc(N)co1", "tautomer_b": "C=C(O)Nc1nc(N)co1", "delta_h_a_to_b_kj_per_mol": 80, "delta_g_a_to_b_kj_per_mol": 82, "b_at_equilibrium": "<1"}
{"tautomer_a": "CC(=O)Nc1nc(N)co1", "tautomer_b": "CC(O)=Nc1nc(N)co1", "delta_h_a_to_b_kj_per_mol": 8, "delta_g_a_to_b_kj_per_mol": 10, "b_at_equilibrium": 2}